# Geometry, calculated (isolated molecules, Å, at the energy minimum)

28
C14H12N2
H 3.6705 -0.0671 1.7359
H -0.8916 -2.4406 -3.0699
N -4.1479 -3.1981 -4.0460
C -1.4063 -1.8917 -2.2951
H 4.9529 0.2372 -0.3098
C -1.3439 -0.4772 -0.3255
C 2.5609 1.8399 1.6579
H 1.2737 0.4404 -0.2953
H 0.1669 1.8438 3.4794
H 4.1622 1.8875 -0.5727
H 2.6324 2.7513 1.0587
H -4.5475 -1.1997 -1.2184
H 2.7842 2.1125 2.6896
H 0.3902 -1.2275 -1.3690
C 4.2581 0.9921 0.0283
C -2.7451 -0.4935 -0.2995
C -0.6903 -1.1925 -1.3365
C -3.4676 -1.1971 -1.2456
H -1.9621 0.5922 2.3698
C -0.6056 0.2696 0.6804
C -3.5456 -2.6176 -3.2444
N 0.7131 0.6213 0.5181
C 1.1671 1.2992 1.6150
C 0.1246 1.3748 2.5115
C 3.5585 0.8398 1.1521
C -0.9931 0.7328 1.9230
H -3.2677 0.0665 0.4626
C -2.8007 -1.8981 -2.2545
SMILES: C=CCc1ccc(-c2ccc(C#N)cc2)[nH]1

33
C12H14N4O2S
C -2.6257 -2.5552 -0.7598
H -3.6956 -2.3671 -0.7089
C 1.5863 4.5760 -0.5392
C 1.6710 -1.4478 1.1531
H -1.4107 4.6842 0.7267
C 0.0287 -1.0682 -1.5523
H 2.1264 -0.7863 -1.5225
C -0.1630 2.9179 0.5353
C 1.4049 -1.4297 -2.0290
H -1.4638 -0.9002 2.3304
O -0.6973 -0.3424 -2.1978
H -0.2161 -2.6692 -0.1281
H -0.4963 -2.3678 2.4132
H 1.4659 -1.2453 -3.0974
N 1.9827 3.3124 -0.4620
C 1.0915 2.4824 0.0799
C -0.4480 -1.2843 2.3168
N -1.9174 -1.4688 -0.0873
S -1.0549 1.5912 1.1782
H 2.3564 -0.7784 1.6961
H -2.4228 -3.4916 -0.2418
N 1.3278 1.1323 0.2353
H 0.1087 -0.8774 3.1620
N 0.4152 5.1008 -0.1392
C 0.3014 0.5596 0.7847
C 0.2451 -0.9240 0.9952
C -0.4659 4.2681 0.4022
H 2.2877 5.2728 -0.9766
H -2.1646 -0.6048 -0.5598
C -0.4819 -1.6120 -0.1999
H -2.3462 -2.6714 -1.8127
O 2.0155 -2.5450 0.7945
H 1.6552 -2.4604 -1.7893
SMILES: CN[C@@H](C(C)=O)[C@@](C)(C=O)c1nc2ncncc2s1

33
C12H14N4O2S
C -0.5640 1.3373 -0.1633
S -0.7503 -1.8197 0.0924
N 1.8099 -1.3407 0.2561
H 2.6771 0.9330 1.1539
H -2.5558 0.4625 -1.7667
N 1.1877 -5.2780 -0.6497
C 0.3537 -3.1219 -0.1751
H -0.3401 1.0713 -1.1990
C 1.6779 -2.6791 -0.0501
C 0.5049 0.6731 0.7319
C 2.4128 -4.7440 -0.5042
C -0.4216 3.6784 -1.2961
O -0.8888 3.3729 1.0218
H -0.4662 4.7376 -1.0625
C 0.1523 -4.4618 -0.4861
H -0.7257 0.2381 2.4669
C -2.8757 0.9671 -0.8556
H -1.2176 3.4230 -1.9990
H -0.8366 -4.8857 -0.6034
H -3.0725 2.0182 -1.0924
H 0.5276 3.4269 -1.7626
H 1.0025 0.2800 2.7936
H 3.2413 -5.4250 -0.6407
H -3.8071 0.5116 -0.5274
N 2.7256 -3.4873 -0.2141
N -1.8629 0.7695 0.1748
H 0.1105 1.7991 2.5512
C -0.6058 2.8703 -0.0457
C 0.1995 0.7625 2.2369
O 2.0654 2.1895 -0.2941
H -2.1732 1.1954 1.0407
C 1.8724 1.3103 0.5087
C 0.6428 -0.7844 0.3588
SMILES: CN[C@@H](C(C)=O)[C@](C)(C=O)c1nc2ncncc2s1

30
C8H16N2O4
H 3.1224 1.0989 -1.1093
H 0.7448 -0.6165 -2.2919
H -0.6276 -2.4679 3.3354
N -1.7711 -3.0243 1.6814
C -0.5022 -2.3889 2.2608
C 2.3643 0.6830 -0.4451
H 1.6977 2.9455 -1.7179
O -1.8866 -4.2178 1.8669
O -2.4483 0.6334 0.7229
H 1.5181 0.8062 -3.0041
H -0.0366 2.9527 -1.4349
H -0.8541 -0.3346 2.2870
H 2.4916 -0.3974 -0.4196
H -2.6702 -0.3011 0.7907
H -0.2204 0.7961 -2.7449
C 0.9155 2.5973 -1.0428
H 0.0413 1.2363 0.9850
H -1.6782 1.8059 -0.7306
C -0.0827 0.6110 0.0952
O -2.5808 -2.3128 1.1066
C 0.9700 1.0708 -0.9401
O 0.4116 -1.7533 -0.1772
C -1.5420 0.7942 -0.3570
H -1.7737 0.0967 -1.1633
C 0.7321 0.4700 -2.3264
N -0.3135 -1.0602 1.8448
C 0.0592 -0.8322 0.5311
H 2.5442 1.0802 0.5563
H 1.0807 3.0631 -0.0697
H 0.2945 -3.0343 1.9108
SMILES: CC(C)(C)[C@@H](CO)C(=O)NC[N+](=O)[O-]

23
C5H13N3O2
H -1.9705 1.4552 -0.6645
O -0.2922 1.1405 -1.9551
H -2.9932 0.3528 -0.0218
C -0.0478 0.2133 -1.1947
H -1.4594 -1.1955 -0.4853
N -0.2952 -0.5925 1.0871
C -1.1470 -1.2960 2.0339
C 2.1383 -0.0594 -2.1530
H -1.5528 -2.1928 1.5668
H 1.7331 -0.0788 -3.1642
H 2.9686 -0.7537 -2.0770
O 2.6348 1.2169 -1.8439
H 0.9282 1.1141 1.0157
H 1.3071 -1.0474 -0.4325
C -1.0396 -0.2517 -0.1230
C 0.2793 0.5925 1.7190
N -2.0701 0.7497 0.0556
H 1.9164 1.8309 -2.0280
H -1.9773 -0.6720 2.3870
N 1.0996 -0.4941 -1.2494
H -0.4911 1.2874 2.0650
H -0.5525 -1.5958 2.8949
H 0.8832 0.2762 2.5675
SMILES: CN(C)[C@@H](N)C(=O)NCO

26
C11H8FN5S
C -0.2182 1.0848 1.0699
C -1.0629 -0.5469 -2.6582
C 0.7290 0.1286 1.3848
N -0.7722 -0.9727 2.9588
C -0.6240 0.6063 -3.3037
C 1.0315 -0.4143 -1.5372
C -0.1911 -1.0722 -1.7378
H 3.0214 -0.8915 -0.9759
H 1.7905 -1.8842 -0.1913
H -0.0221 1.8713 0.3527
C 2.0626 0.0742 0.6953
H 2.3425 1.0680 0.3480
F -1.4148 1.1663 -4.2112
C 2.0339 -0.8718 -0.5168
H 2.8299 -0.2635 1.3925
N 1.3585 0.6917 -2.1973
N -2.5361 1.8331 1.5393
S -3.2691 0.1296 3.2267
C -1.4551 0.9963 1.7130
N 0.5165 1.2095 -3.0983
N -3.5419 1.5103 2.2509
C 0.3917 -0.8639 2.3319
H -0.4335 -1.9626 -1.1752
H -2.0278 -0.9744 -2.8821
C -1.6717 -0.0388 2.6316
H 1.1326 -1.6130 2.5896
SMILES: Fc1ccc(CCc2cnc3snnc3c2)nn1